Tautomeric equilibria (computed, gas phase, 298.15 K, machine-learned potential, ±0.5 kcal/mol)

tautomer A: tautomer B, ΔH (A to B) (kcal/mol), ΔG (A to B) (kcal/mol), B at equilibrium (%)
- CN(CC#N)C(=O)CC(N)=O: CN(CC#N)C(=O)C=C(N)O, 6.3, 7.3, <1
- CN(CC#N)C(=O)CC(N)=O: CN(CC#N)C(O)=CC(=N)O, 22.2, 23.3, <1
- CN(CC#N)C(=O)CC(N)=O: CN(CC#N)C(=O)CC(=N)O, 13.0, 13.1, <1
- CN(CC#N)C(=O)CC(N)=O: CN(CC#N)C(O)=CC(N)=O, 6.6, 7.7, <1